# Calculated enthalpies of homolysis (gas phase, 298.15 K, some bonds left out, machine-learned potential, ±2 kJ/mol)

## CP(C)CC(=O)C=CO

bond: radicals formed | enthalpy of homolysis (kJ/mol)
C-P: C[P]C + [CH2]C(=O)C=CO | 286.7
C-P: [CH3] + C[P]CC(=O)C=CO | 309.9
C-C: [CH2]P(C)C + O=[C]C=CO | 353.8
O-H: CP(C)CC(=O)C=C[O] + [H] | 395.6
C-H: CP(C)[CH]C(=O)C=CO + [H] | 407.2
C-H: [CH2]P(C)CC(=O)C=CO + [H] | 407.3
C-C: CP(C)C[C]=O + [CH]=CO | 449.9
C-H: CP(C)CC(=O)[C]=CO + [H] | 485.3
C-O: [CH]=CC(=O)CP(C)C + [OH] | 502.1

## C=CC(S)CC(C=C)C(C)=O

C-S: C=C[CH]CC(C=C)C(C)=O + [SH] | 254.1
C-C: C=C[CH]CC(S)C=C + C[C]=O | 290.4
C-C: [CH2]C(S)C=C + C=C[CH]C(C)=O | 295.2
C-C: C=C[CH]S + [CH2]C(C=C)C(C)=O | 306.3
C-H: C=C[C](CC(S)C=C)C(C)=O + [H] | 333.9
C-H: C=C[C](S)CC(C=C)C(C)=O + [H] | 337.3
C-C: C=CC(S)CC([C]=O)C=C + [CH3] | 359.0
S-H: C=CC([S])CC(C=C)C(C)=O + [H] | 368.0
C-C: C=CC(S)C[CH]C(C)=O + [CH]=C | 385.2
C-C: [CH]=C + C=CC(C[CH]S)C(C)=O | 394.8
C-H: [CH2]C(=O)C(C=C)CC(S)C=C + [H] | 403.8
C-H: C=CC(S)[CH]C(C=C)C(C)=O + [H] | 416.7
C-H: C=[C]C(CC(S)C=C)C(C)=O + [H] | 456.6
C-H: C=[C]C(S)CC(C=C)C(C)=O + [H] | 459.1
C-H: [CH]=CC(CC(S)C=C)C(C)=O + [H] | 466.9
C-H: [CH]=CC(S)CC(C=C)C(C)=O + [H] | 467.8